Computed isomers (gas phase, 298.15 K)

C11H14OS (±0.02 eV)

isomer	enthalpy above the lowest of these (eV)
CC(=O)[C@@H]1CC[C@@H](c2cccs2)C1	0.000
CS[C@@H]1CC[C@H]1Oc1ccccc1	0.996
C[S@@](=O)[C@H]1CC[C@@H]1c1ccccc1	1.219

C18H27BrN2O (±0.04 eV)

isomer	enthalpy above the lowest of these (eV)
CC(C)[C@@]12CCC[C@]1(N(CN)c1cccc(Br)c1)CCOC2	0.000
O=C(C[C@@]1(Br)CCN(C#CN2CCCC2)C1)C1CCCCC1	1.321

C14H22F3NO3 (±0.013 eV)

isomer	enthalpy above the lowest of these (eV)
COC(=O)[C@@H](O)C[C@]12CCCC[C@@H]1CN(C(F)(F)F)CC2	0.000
COC(=O)[C@@H](O)C[C@@]12CCCC[C@@H]1CN(C(F)(F)F)CC2	0.027
COC(=O)[C@@H](O)C[C@@]12CCCC[C@H]1CN(C(F)(F)F)CC2	0.057
COC(=O)[C@@H](O)C[C@]12CCCC[C@H]1CN(C(F)(F)F)CC2	0.160

C16H25FN4OS (±0.04 eV)

isomer	enthalpy above the lowest of these (eV)
C[C@@H]1CCCN[C@@H]2[C@H]1[C@H](CN)[C@@H](CC(=O)c1cncs1)N[C@@H]2F	0.000
CCNc1cc(C)c(N(C)[C@@H](S[C@H]2NC[C@@H]2N)C(C)=O)c(F)c1	1.254